Calculated conformers (isolated molecules, atoms numbered as in the SMILES, hydrogens last, from a machine-learned potential, ±0.1 kcal/mol)

**C=C(/C=C/[C@H]1CO1)c1ccc(Cl)cc1**

| conformer | shape | ΔE (kcal/mol) |
| --- | --- | --- |
| 1 | C1-C2-C3-C4 169°; C3-C4-C5-C6 153°; C1-C2-C8-C9 -51° | 0.00 |
| 2 | C1-C2-C3-C4 -170°; C3-C4-C5-C6 153°; C1-C2-C8-C9 54° | 0.25 |
| 3 | C1-C2-C3-C4 -179°; C3-C4-C5-C6 -68°; C1-C2-C8-C9 -95° | 1.25 |
| 4 | C1-C2-C3-C4 -40°; C3-C4-C5-C6 -70°; C1-C2-C8-C9 -31° | 2.06 |
| 5 | C1-C2-C3-C4 38°; C3-C4-C5-C6 -72°; C1-C2-C8-C9 -149° | 2.32 |

**C=C(/C=C\[C@H]1CO1)c1ccc(Cl)cc1**

| conformer | shape | ΔE (kcal/mol) |
| --- | --- | --- |
| 1 | C1-C2-C3-C4 -44°; C3-C4-C5-C6 140°; C1-C2-C8-C9 -31° | 0.00 |
| 2 | C1-C2-C3-C4 -155°; C3-C4-C5-C6 159°; C1-C2-C8-C9 -133° | 0.54 |
| 3 | C1-C2-C3-C4 -155°; C3-C4-C5-C6 165°; C1-C2-C8-C9 -135° | 0.55 |
| 4 | C1-C2-C3-C4 50°; C3-C4-C5-C6 166°; C1-C2-C8-C9 -150° | 0.63 |
| 5 | C1-C2-C3-C4 -178°; C3-C4-C5-C6 94°; C1-C2-C8-C9 86° | 2.40 |

**C=C(/C=C/C=O)C(C)=O**

| conformer | shape | ΔE (kcal/mol) |
| --- | --- | --- |
| 1 | C1-C2-C3-C4 -26°; C3-C4-C5-O6 -179°; C1-C2-C7-C8 4° | 0.00 |
| 2 | C1-C2-C3-C4 -178°; C3-C4-C5-O6 -179°; C1-C2-C7-C8 1° | 0.38 |
| 3 | C1-C2-C3-C4 -35°; C3-C4-C5-O6 -178°; C1-C2-C7-C8 -176° | 2.08 |
| 4 | C1-C2-C3-C4 -168°; C3-C4-C5-O6 -180°; C1-C2-C7-C8 -142° | 2.35 |
| 5 | C1-C2-C3-C4 31°; C3-C4-C5-O6 4°; C1-C2-C7-C8 -4° | 2.80 |

**C=C(/C=C/C=O)C(F)F**

| conformer | shape | ΔE (kcal/mol) |
| --- | --- | --- |
| 1 | C1-C2-C3-C4 -180°; C3-C4-C5-O6 180°; C1-C2-C7-F8 -121° | 0.00 |
| 2 | C1-C2-C3-C4 180°; C3-C4-C5-O6 0°; C1-C2-C7-F8 -122° | 1.24 |
| 3 | C1-C2-C3-C4 -30°; C3-C4-C5-O6 -179°; C1-C2-C7-F8 -125° | 1.90 |
| 4 | C1-C2-C3-C4 -29°; C3-C4-C5-O6 -3°; C1-C2-C7-F8 -119° | 3.47 |

**C=C(/C=C/C=O)C1CC1**

| conformer | shape | ΔE (kcal/mol) |
| --- | --- | --- |
| 1 | C1-C2-C3-C4 177°; C3-C4-C5-O6 -180°; C1-C2-C7-C8 -27° | 0.00 |
| 2 | C1-C2-C3-C4 178°; C3-C4-C5-O6 -1°; C1-C2-C7-C8 -27° | 1.97 |
| 3 | C1-C2-C3-C4 -31°; C3-C4-C5-O6 -179°; C1-C2-C7-C8 -23° | 2.94 |
| 4 | C1-C2-C3-C4 -28°; C3-C4-C5-O6 -179°; C1-C2-C7-C8 97° | 3.27 |
| 5 | C1-C2-C3-C4 -34°; C3-C4-C5-O6 -1°; C1-C2-C7-C8 -21° | 4.99 |

**C=C(/C=C/C=O)C1CCC1**

| conformer | shape | ΔE (kcal/mol) |
| --- | --- | --- |
| 1 | C1-C2-C3-C4 177°; C3-C4-C5-O6 -180°; C1-C2-C7-C8 113° | 0.00 |
| 2 | C1-C2-C3-C4 178°; C3-C4-C5-O6 -180°; C1-C2-C7-C8 -102° | 1.12 |
| 3 | C1-C2-C3-C4 177°; C3-C4-C5-O6 0°; C1-C2-C7-C8 7° | 2.06 |
| 4 | C1-C2-C3-C4 180°; C3-C4-C5-O6 180°; C1-C2-C7-C8 -125° | 2.57 |
| 5 | C1-C2-C3-C4 -31°; C3-C4-C5-O6 -180°; C1-C2-C7-C8 -120° | 3.29 |